Computed conformers (isolated molecules, atoms numbered as in the SMILES, hydrogens last, ±0.4 kJ/mol)

COC(=O)c1ccnnc1Nc1cnsc1:

{"conformer": "1", "shape": "C1-O2-C3-O4 0°; O2-C3-C5-C6 0°; N9-C10-N11-C12 0°; C10-N11-C12-C13 -179°; hydrogen bond N11-H···O4 1.88 Å", "delta_e_kj_per_mol": 0.0}
{"conformer": "2", "shape": "C1-O2-C3-O4 0°; O2-C3-C5-C6 2°; N9-C10-N11-C12 -1°; C10-N11-C12-C13 -5°; hydrogen bond N11-H···O4 1.88 Å", "delta_e_kj_per_mol": 8.2}
{"conformer": "3", "shape": "C1-O2-C3-O4 0°; O2-C3-C5-C6 -179°; N9-C10-N11-C12 0°; C10-N11-C12-C13 180°", "delta_e_kj_per_mol": 12.4}

CC(=O)NC[C@@](C)(C/C=N/O)c1c(N)cnc2nc[nH]c12:

{"conformer": "1", "shape": "C1-C2-N4-C5 -178°; C2-N4-C5-C6 -109°; N4-C5-C6-C7 -179°; C5-C6-C8-C9 -49°; C6-C8-C9-N10 109°; hydrogen bond N14-H···O3 2.01 Å", "delta_e_kj_per_mol": 0.0}
{"conformer": "2", "shape": "C1-C2-N4-C5 173°; C2-N4-C5-C6 143°; N4-C5-C6-C7 55°; C5-C6-C8-C9 -72°; C6-C8-C9-N10 110°; hydrogen bond N20-H···O3 1.86 Å", "delta_e_kj_per_mol": 4.8}
{"conformer": "3", "shape": "C1-C2-N4-C5 178°; C2-N4-C5-C6 85°; N4-C5-C6-C7 158°; C5-C6-C8-C9 171°; C6-C8-C9-N10 12°; hydrogen bond N20-H···O3 2.18 Å", "delta_e_kj_per_mol": 14.1}
{"conformer": "4", "shape": "C1-C2-N4-C5 180°; C2-N4-C5-C6 84°; N4-C5-C6-C7 155°; C5-C6-C8-C9 175°; C6-C8-C9-N10 112°; hydrogen bond N20-H···O3 2.09 Å", "delta_e_kj_per_mol": 15.4}
{"conformer": "5", "shape": "C1-C2-N4-C5 177°; C2-N4-C5-C6 102°; N4-C5-C6-C7 178°; C5-C6-C8-C9 -180°; C6-C8-C9-N10 119°", "delta_e_kj_per_mol": 17.4}

CC(=O)NC[C@@](C)(C/C=N\O)c1c(N)cnc2nc[nH]c12:

{"conformer": "1", "shape": "C1-C2-N4-C5 -180°; C2-N4-C5-C6 -93°; N4-C5-C6-C7 -80°; C5-C6-C8-C9 -180°; C6-C8-C9-N10 109°; hydrogen bond N20-H···O3 1.88 Å", "delta_e_kj_per_mol": 0.0}
{"conformer": "2", "shape": "C1-C2-N4-C5 178°; C2-N4-C5-C6 101°; N4-C5-C6-C7 -179°; C5-C6-C8-C9 -176°; C6-C8-C9-N10 -147°; hydrogen bond N20-H···O11 1.98 Å", "delta_e_kj_per_mol": 7.0}
{"conformer": "3", "shape": "C1-C2-N4-C5 180°; C2-N4-C5-C6 90°; N4-C5-C6-C7 -38°; C5-C6-C8-C9 -72°; C6-C8-C9-N10 101°; hydrogen bond N14-H···O3 2.02 Å", "delta_e_kj_per_mol": 7.0}
{"conformer": "4", "shape": "C1-C2-N4-C5 -180°; C2-N4-C5-C6 104°; N4-C5-C6-C7 -180°; C5-C6-C8-C9 -178°; C6-C8-C9-N10 -148°; hydrogen bond N20-H···O11 2.00 Å", "delta_e_kj_per_mol": 13.0}
{"conformer": "5", "shape": "C1-C2-N4-C5 171°; C2-N4-C5-C6 144°; N4-C5-C6-C7 58°; C5-C6-C8-C9 -65°; C6-C8-C9-N10 102°; hydrogen bond N20-H···O3 1.88 Å", "delta_e_kj_per_mol": 13.4}

CP(C)c1c[nH]cc1OCNO:

{"conformer": "1", "shape": "C1-P2-C4-C5 129°; C7-C8-O9-C10 -4°; C8-O9-C10-N11 -178°; O9-C10-N11-O12 63°; C10-N11-O12-H25 125°", "delta_e_kj_per_mol": 0.0}
{"conformer": "2", "shape": "C1-P2-C4-C5 130°; C7-C8-O9-C10 12°; C8-O9-C10-N11 -73°; O9-C10-N11-O12 -78°; C10-N11-O12-H25 111°", "delta_e_kj_per_mol": 2.9}
{"conformer": "3", "shape": "C1-P2-C4-C5 130°; C7-C8-O9-C10 -36°; C8-O9-C10-N11 105°; O9-C10-N11-O12 -69°; C10-N11-O12-H25 -129°", "delta_e_kj_per_mol": 3.5}
{"conformer": "4", "shape": "C1-P2-C4-C5 130°; C7-C8-O9-C10 5°; C8-O9-C10-N11 175°; O9-C10-N11-O12 -83°; C10-N11-O12-H25 113°", "delta_e_kj_per_mol": 5.3}
{"conformer": "5", "shape": "C1-P2-C4-C5 130°; C7-C8-O9-C10 6°; C8-O9-C10-N11 78°; O9-C10-N11-O12 -158°; C10-N11-O12-H25 -125°", "delta_e_kj_per_mol": 11.9}

COC(=O)c1ccnc([S@@](C)=O)n1:

{"conformer": "1", "shape": "C1-O2-C3-O4 -1°; O2-C3-C5-C6 176°; N8-C9-S10-C11 -121°", "delta_e_kj_per_mol": 0.0}
{"conformer": "2", "shape": "C1-O2-C3-O4 0°; O2-C3-C5-C6 177°; N8-C9-S10-C11 66°", "delta_e_kj_per_mol": 0.6}
{"conformer": "3", "shape": "C1-O2-C3-O4 0°; O2-C3-C5-C6 -7°; N8-C9-S10-C11 -123°", "delta_e_kj_per_mol": 4.2}
{"conformer": "4", "shape": "C1-O2-C3-O4 1°; O2-C3-C5-C6 -178°; N8-C9-S10-C11 124°", "delta_e_kj_per_mol": 4.4}

NS(=O)(=O)[C@@H]1CC[C@@H]2C[C@@H]3SC[C@H]3[C@H]2C1:

{"conformer": "1", "shape": "H16-N1-S2-O3 -124°; N1-S2-C5-C6 -66°; S2 on C5 axial; C9 on C8 equatorial; C13 on C14 equatorial", "delta_e_kj_per_mol": 0.0}
{"conformer": "2", "shape": "H16-N1-S2-O3 -4°; N1-S2-C5-C6 -173°; S2 on C5 axial; C9 on C8 equatorial; C13 on C14 equatorial", "delta_e_kj_per_mol": 1.7}
{"conformer": "3", "shape": "H16-N1-S2-O3 -128°; N1-S2-C5-C6 -178°", "delta_e_kj_per_mol": 6.5}
{"conformer": "4", "shape": "H16-N1-S2-O3 128°; N1-S2-C5-C6 -62°", "delta_e_kj_per_mol": 6.7}
{"conformer": "5", "shape": "H16-N1-S2-O3 -128°; N1-S2-C5-C6 56°; S2 on C5 axial; C9 on C8 equatorial; C13 on C14 equatorial", "delta_e_kj_per_mol": 7.0}